# Conformers of CC(C)c1ccc2nc(C=O)[nH]c2c1 (computed, isolated molecules, atoms numbered as in the SMILES, hydrogens last, ±0.1 kcal/mol)

conformer: shape, relative energy (kcal/mol)
1: C1-C2-C4-C5 62°; N8-C9-C10-O11 180°, 0.00
2: C1-C2-C4-C5 -118°; N8-C9-C10-O11 180°, 0.29
3: C1-C2-C4-C5 62°; N8-C9-C10-O11 0°, 6.91
4: C1-C2-C4-C5 -118°; N8-C9-C10-O11 0°, 7.23